Proton affinities of NCO[N+](=O)[O-], computed (isolated molecules, 298.15 K, ±1.8 kJ/mol)

| ion formed | atom | proton affinity (kJ/mol) |
| --- | --- | --- |
| [NH3+]CO[N+](=O)[O-] | N | 831 |